Computed proton affinities (gas phase, 298.15 K, ±2 kJ/mol)

**CC1C(=O)NC1CF**

| ion formed | atom | proton affinity (kJ/mol) |
| --- | --- | --- |
| CC1C(=[OH+])NC1CF | O | 864 |

**CC1C(=O)NC1Oc1ccccc1**

| ion formed | atom | proton affinity (kJ/mol) |
| --- | --- | --- |
| CC1C(=[OH+])NC1Oc1ccccc1 | O | 866 |
| CC1C(=O)NC1[OH+]c1ccccc1 | O | 788 |